Computed reaction enthalpies from bond strengths (gas phase, 298.15 K, bond dissociation enthalpies in kJ/mol, machine-learned potential, ±2 kJ/mol)

NC(=O)C1CC(=O)N(N)C1 + [H][H] → NC=O + NN1CCCC1=O: ΔH -15 kJ/mol
  broken: C-C in NC(=O)C1CC(=O)N(N)C1 355, H-H in [H][H] 435
  formed: C-H in NC=O 393, C-H in NN1CCCC1=O 412

CC(C)c1ccc2nc(CO)[nH]c2c1 + [H][H] → CC(C)c1ccc2nc[nH]c2c1 + CO: ΔH -9 kJ/mol
  broken: C-C in CC(C)c1ccc2nc(CO)[nH]c2c1 442, H-H in [H][H] 435
  formed: C-H in CC(C)c1ccc2nc[nH]c2c1 484, C-H in CO 402